Conformers, calculated (isolated molecules, atoms numbered as in the SMILES, hydrogens last, ±0.1 kcal/mol)

Cc1cccc(C#COC(=O)c2ccccc2)c1C[C@H](O)S

conformer: shape | energy above the lowest (kcal/mol)
1: C8-O9-C10-O11 0°; O9-C10-C12-C13 -179°; C6-C18-C19-C20 -80°; C18-C19-C20-O21 -64°; C19-C20-O21-H37 -179° | 0.00
2: C8-O9-C10-O11 -1°; O9-C10-C12-C13 179°; C6-C18-C19-C20 71°; C18-C19-C20-O21 -167°; C19-C20-O21-H37 166° | 0.29
3: C8-O9-C10-O11 0°; O9-C10-C12-C13 -1°; C6-C18-C19-C20 91°; C18-C19-C20-O21 -54°; C19-C20-O21-H37 -47° | 1.68
4: C8-O9-C10-O11 2°; O9-C10-C12-C13 2°; C6-C18-C19-C20 -99°; C18-C19-C20-O21 -165°; C19-C20-O21-H37 -73° | 2.62
5: C8-O9-C10-O11 0°; O9-C10-C12-C13 179°; C6-C18-C19-C20 73°; C18-C19-C20-O21 -177°; C19-C20-O21-H37 179° | 2.70

CN(C)[C@H]1CCC[C@H]1Br

1: C1-N2-C4-C5 -177° | 0.00
2: C1-N2-C4-C5 -48° | 3.22
3: C1-N2-C4-C5 95° | 3.94
4: C1-N2-C4-C5 -56° | 4.43
5: C1-N2-C4-C5 -68° | 5.06